Computed isomers (isolated molecules, 298.15 K, from a machine-learned potential, ±0.9 kJ/mol)

**C6H8N4O**

isomer	relative enthalpy (kJ/mol)
NCc1cnc(/C=N\O)nc1	0
NCc1cnc(/C=N/O)nc1	6

**C7H13NS**

isomer	relative enthalpy (kJ/mol)
CN(C)/C=C(\S)C1CC1	0
CN(C)/C=C(/S)C1CC1	6

**C6H10O2**

isomer	relative enthalpy (kJ/mol)
CCC/C=C/C(=O)O	0
CCC/C=C\C(=O)O	7

**C4H8O3S**

isomer	relative enthalpy (kJ/mol)
CO/C=C/S(C)(=O)=O	0
CO/C=C\S(C)(=O)=O	21

**C5H8BNO5**

isomer	relative enthalpy (kJ/mol)
C=C[C@H](O/C=C\B(O)O)[N+](=O)[O-]	0
C=C[C@H](O/C=C/B(O)O)[N+](=O)[O-]	3

**C5H8FN3O2S**

isomer	relative enthalpy (kJ/mol)
C=CN1[C@H](S)[C@H](F)N[C@H]1[N+](=O)[O-]	0
C=CN1[C@@H](S)[C@H](F)N[C@H]1[N+](=O)[O-]	0
C=CN1[C@H](S)[C@@H](F)N[C@H]1[N+](=O)[O-]	1
C=CN1[C@@H](S)[C@@H](F)N[C@H]1[N+](=O)[O-]	4

**C10H15FO3S**

isomer	relative enthalpy (kJ/mol)
COC(=O)[C@H]1C[C@@H](S)[C@H](F)[C@@H](C(C)=O)C1	0
COC(=O)[C@@H]1C[C@H](S)[C@H](F)[C@@H](C(C)=O)C1	1
COC(=O)[C@H]1C[C@H](S)[C@H](F)[C@H](C(C)=O)C1	3
COC(=O)[C@H]1C[C@@H](S)[C@@H](F)[C@@H](C(C)=O)C1	5

**C12H24FN5O**

isomer	relative enthalpy (kJ/mol)
CN(C)[C@]12CCCC[C@@H](NN)[C@H]1[C@H](F)CN2C(N)=O	0
CN(C)[C@]12CCCC[C@H](NN)[C@@H]1[C@@H](F)CN2C(N)=O	17
CN(C)[C@]12CCCC[C@H](NN)[C@H]1[C@@H](F)CN2C(N)=O	23
CN(C)[C@]12CCCC[C@H](NN)[C@H]1[C@H](F)CN2C(N)=O	23